Tautomers (computed, isolated molecules, 298.15 K, ±2 kJ/mol):

tautomer A: tautomer B; ΔH (A to B) (kJ/mol); ΔG (A to B) (kJ/mol)
- CS(=O)c1cccc(C(N)=O)c1: CS(=O)c1cccc(C(=N)O)c1; 49.9; 51.4